One bond to hydrogen stretched or pressed, computed positions (Å) and forces (kcal/mol/Å, ±0.2). Atoms in the order of the SMILES, hydrogens last

molecule                   bond    relaxed length (Å)  length (Å)  force on H, away from its neighbour (kcal/mol/Å)  energy above the relaxed shape (kcal/mol)
CC/C=C(/c1ccc(F)cc1)C1CC1  C3–H20  1.087               1.000       86.8                                              3.4

CC/C=C(/c1ccc(F)cc1)C1CC1

atom x y z Fx Fy Fz
C1 1.633 2.449 -2.278 0.3 -0.4 0.5
C2 0.335 1.644 -2.253 0.2 -1.4 -1.0
C3 -0.077 1.296 -0.858 14.3 -65.0 -49.2
C4 -0.248 0.060 -0.361 0.7 -1.6 -2.0
C5 -0.683 -0.133 1.043 -0.1 0.5 0.1
C6 -0.264 0.726 2.064 0.0 -0.1 -0.3
C7 -0.701 0.562 3.373 -0.1 -0.1 0.1
C8 -1.564 -0.481 3.655 0.3 0.6 0.5
F9 -1.989 -0.649 4.919 0.0 -0.1 0.0
C10 -1.991 -1.364 2.681 -0.7 -0.6 0.1
C11 -1.540 -1.186 1.380 0.4 0.1 -0.8
C12 -0.070 -1.165 -1.203 1.0 -0.1 0.8
C13 1.289 -1.497 -1.765 -0.3 0.5 0.5
C14 0.707 -2.333 -0.662 0.0 0.5 -0.2
H15 2.459 1.862 -1.878 -0.2 0.1 0.0
H16 1.543 3.351 -1.673 0.0 0.3 0.1
H17 1.889 2.749 -3.293 0.1 0.2 -0.3
H18 0.442 0.743 -2.854 0.0 0.1 -0.4
H19 -0.459 2.240 -2.712 0.0 0.1 0.0
H20 -0.252 2.074 -0.255 -15.2 67.5 52.4
H21 0.432 1.522 1.837 0.0 0.1 -0.1
H22 -0.373 1.216 4.167 -0.1 0.0 -0.1
H23 -2.661 -2.169 2.943 0.2 0.2 0.1
H24 -1.863 -1.874 0.611 0.1 0.1 0.2
H25 -0.908 -1.416 -1.841 -0.5 -0.3 -0.4
H26 2.098 -0.828 -1.509 -0.4 -0.3 -0.2
H27 1.338 -1.920 -2.756 0.1 -0.1 -0.2
H28 1.130 -2.221 0.326 0.0 0.0 -0.2
H29 0.365 -3.327 -0.902 0.0 -0.5 0.0